Computed conformers (isolated molecules, atoms numbered as in the SMILES, hydrogens last, from a machine-learned potential, ±0.1 kcal/mol)

**O=C(Nc1ccccc1)Nc1ccc2c(c1)CCN2**

| conformer | shape | ΔE (kcal/mol) |
| --- | --- | --- |
| 1 | O1-C2-N3-C4 1°; C2-N3-C4-C5 -173°; O1-C2-N10-C11 170°; C2-N10-C11-C12 79° | 0.00 |
| 2 | O1-C2-N3-C4 -2°; C2-N3-C4-C5 -3°; O1-C2-N10-C11 -172°; C2-N10-C11-C12 108° | 0.09 |
| 3 | O1-C2-N3-C4 176°; C2-N3-C4-C5 56°; O1-C2-N10-C11 1°; C2-N10-C11-C12 11° | 1.66 |
| 4 | O1-C2-N3-C4 0°; C2-N3-C4-C5 7°; O1-C2-N10-C11 1°; C2-N10-C11-C12 -173° | 2.01 |
| 5 | O1-C2-N3-C4 -1°; C2-N3-C4-C5 -14°; O1-C2-N10-C11 2°; C2-N10-C11-C12 -15° | 2.37 |

**O=C[C@@H]1CC[C@@H]2CCCO[C@@H]3[C@H](O)NCC[C@@]213**

| conformer | shape | ΔE (kcal/mol) |
| --- | --- | --- |
| 1 | O1-C2-C3-C4 -133°; C11-C12-O13-H33 -53°; O10 on C11 axial; O13 on C12 equatorial; C3 on C17 axial; C6 on C17 equatorial; hydrogen bond O13-H···O10 2.19 Å | 0.00 |
| 2 | O1-C2-C3-C4 18°; C11-C12-O13-H33 -35°; hydrogen bond O13-H···O10 2.04 Å | 0.05 |
| 3 | O1-C2-C3-C4 -112°; C11-C12-O13-H33 -29°; hydrogen bond O13-H···O10 1.94 Å | 0.09 |
| 4 | O1-C2-C3-C4 34°; C11-C12-O13-H33 -164°; O10 on C11 axial; O13 on C12 equatorial; C3 on C17 axial; C6 on C17 equatorial | 1.33 |

**O=C[C@@H]1CC[C@@H]2CCCO[C@H]3[C@H](O)NCC[C@]213**

| conformer | shape | ΔE (kcal/mol) |
| --- | --- | --- |
| 1 | O1-C2-C3-C4 67°; C11-C12-O13-H33 -55°; hydrogen bond O13-H···O1 2.13 Å | 0.00 |
| 2 | O1-C2-C3-C4 -144°; C11-C12-O13-H33 -160°; O10 on C11 axial; O13 on C12 axial; C3 on C17 axial; C6 on C17 equatorial | 2.21 |
| 3 | O1-C2-C3-C4 21°; C11-C12-O13-H33 -71°; hydrogen bond O13-H···O1 1.90 Å | 3.19 |

**O=C[C@@H]1CC[C@H]2CCCO[C@@H]3[C@@H](O)NCC[C@]213**

| conformer | shape | ΔE (kcal/mol) |
| --- | --- | --- |
| 1 | O1-C2-C3-C4 5°; C11-C12-O13-H33 -64° | 0.00 |
| 2 | O1-C2-C3-C4 11°; C11-C12-O13-H33 -62° | 1.90 |
| 3 | O1-C2-C3-C4 2°; C11-C12-O13-H33 54° | 2.10 |
| 4 | O1-C2-C3-C4 -131°; C11-C12-O13-H33 -46°; O10 on C11 equatorial; O13 on C12 equatorial; C3 on C17 axial; C6 on C17 equatorial; hydrogen bond O13-H···O10 2.27 Å | 3.25 |

**O=C(O)[C@@H]1C(=O)NC(=O)[C@@H]1c1ccco1**

| conformer | shape | ΔE (kcal/mol) |
| --- | --- | --- |
| 1 | O1-C2-O3-H16 -177°; O1-C2-C4-C5 159°; C8-C10-C11-C12 109°; hydrogen bond O3-H···O6 1.81 Å | 0.00 |
| 2 | O1-C2-O3-H16 1°; O1-C2-C4-C5 41°; C8-C10-C11-C12 -19° | 0.95 |
| 3 | O1-C2-O3-H16 -1°; O1-C2-C4-C5 -135°; C8-C10-C11-C12 -14° | 1.17 |
| 4 | O1-C2-O3-H16 -178°; O1-C2-C4-C5 159°; C8-C10-C11-C12 -57°; hydrogen bond O3-H···O6 1.82 Å | 2.06 |
| 5 | O1-C2-O3-H16 169°; O1-C2-C4-C5 17°; C8-C10-C11-C12 -5° | 5.29 |

**C[S@@](=O)[C@@H](C=O)/C=C/[C@H]1CO1**

| conformer | shape | ΔE (kcal/mol) |
| --- | --- | --- |
| 1 | C1-S2-C4-C5 -64°; S2-C4-C5-O6 103°; S2-C4-C7-C8 80°; C7-C8-C9-C10 151° | 0.00 |
| 2 | C1-S2-C4-C5 -66°; S2-C4-C5-O6 104°; S2-C4-C7-C8 86°; C7-C8-C9-C10 -63° | 0.42 |
| 3 | C1-S2-C4-C5 -67°; S2-C4-C5-O6 103°; S2-C4-C7-C8 75°; C7-C8-C9-C10 29° | 2.10 |
| 4 | C1-S2-C4-C5 69°; S2-C4-C5-O6 -3°; S2-C4-C7-C8 -92°; C7-C8-C9-C10 -64° | 2.52 |
| 5 | C1-S2-C4-C5 173°; S2-C4-C5-O6 -108°; S2-C4-C7-C8 119°; C7-C8-C9-C10 34° | 2.83 |